Conformers, calculated (gas phase, atoms numbered as in the SMILES, hydrogens last, ±0.004 eV)

C#CCCSC(=O)CCF:

conformer	shape	ΔE (eV)
1	C2-C3-C4-S5 -177°; C3-C4-S5-C6 -79°; C4-S5-C6-O7 0°; S5-C6-C8-C9 -133°; C6-C8-C9-F10 67°	0.000
2	C2-C3-C4-S5 -66°; C3-C4-S5-C6 -80°; C4-S5-C6-O7 1°; S5-C6-C8-C9 -138°; C6-C8-C9-F10 68°	0.011
3	C2-C3-C4-S5 -177°; C3-C4-S5-C6 -79°; C4-S5-C6-O7 -1°; S5-C6-C8-C9 -179°; C6-C8-C9-F10 180°	0.024
4	C2-C3-C4-S5 177°; C3-C4-S5-C6 80°; C4-S5-C6-O7 -2°; S5-C6-C8-C9 141°; C6-C8-C9-F10 178°	0.025
5	C2-C3-C4-S5 63°; C3-C4-S5-C6 80°; C4-S5-C6-O7 0°; S5-C6-C8-C9 179°; C6-C8-C9-F10 180°	0.029

C#CCCSC(=O)CCc1ccccc1:

conformer	shape	ΔE (eV)
1	C2-C3-C4-S5 -179°; C3-C4-S5-C6 -80°; C4-S5-C6-O7 -3°; S5-C6-C8-C9 -123°; C6-C8-C9-C10 59°	0.000
2	C2-C3-C4-S5 -66°; C3-C4-S5-C6 -77°; C4-S5-C6-O7 -5°; S5-C6-C8-C9 -68°; C6-C8-C9-C10 -52°	0.012
3	C2-C3-C4-S5 177°; C3-C4-S5-C6 78°; C4-S5-C6-O7 1°; S5-C6-C8-C9 -132°; C6-C8-C9-C10 65°	0.026
4	C2-C3-C4-S5 63°; C3-C4-S5-C6 78°; C4-S5-C6-O7 1°; S5-C6-C8-C9 -137°; C6-C8-C9-C10 66°	0.035
5	C2-C3-C4-S5 -177°; C3-C4-S5-C6 -79°; C4-S5-C6-O7 -1°; S5-C6-C8-C9 -179°; C6-C8-C9-C10 179°	0.064